Proton affinities (calculated, gas phase, 298.15 K, machine-learned potential, ±0.5 kcal/mol)

**c1nc2nnncc2o1**

{"ion_formed": "c1nc2n[nH+]ncc2o1", "atom": "N", "proton_affinity_kcal_per_mol": 210.4}
{"ion_formed": "c1nc2nn[nH+]cc2o1", "atom": "N", "proton_affinity_kcal_per_mol": 205.3}
{"ion_formed": "c1nc2[nH+]nncc2o1", "atom": "N", "proton_affinity_kcal_per_mol": 204.7}
{"ion_formed": "c1[nH+]c2nnncc2o1", "atom": "N", "proton_affinity_kcal_per_mol": 192.4}

**OCC1NC1C(F)F**

{"ion_formed": "OCC1[NH2+]C1C(F)F", "atom": "N", "proton_affinity_kcal_per_mol": 217.2}

**COC(=O)C(N)C(N)=O**

{"ion_formed": "COC(=O)C([NH3+])C(N)=O", "atom": "N", "proton_affinity_kcal_per_mol": 222.4}
{"ion_formed": "COC(=O)C(N)C(N)=[OH+]", "atom": "O", "proton_affinity_kcal_per_mol": 218.1}

**C#CC1=CC(=O)OC1=O**

{"ion_formed": "C#CC1=CC(=[OH+])OC1=O", "atom": "O", "proton_affinity_kcal_per_mol": 184.7}
{"ion_formed": "C#CC1=CC(=O)OC1=[OH+]", "atom": "O", "proton_affinity_kcal_per_mol": 183.6}

**OCCn1cc(O)nn1**

{"ion_formed": "OCCn1cc(O)[nH+]n1", "atom": "N", "proton_affinity_kcal_per_mol": 221.2}
{"ion_formed": "OCCn1cc(O)n[nH+]1", "atom": "N", "proton_affinity_kcal_per_mol": 215.9}
{"ion_formed": "OCCn1cc([OH2+])nn1", "atom": "O", "proton_affinity_kcal_per_mol": 174.0}

**c1scc2c1NCN2**

{"ion_formed": "c1scc2c1NC[NH2+]2", "atom": "N", "proton_affinity_kcal_per_mol": 214.8}

**FC(F)C1CNCSC1**

{"ion_formed": "FC(F)C1C[NH2+]CSC1", "atom": "N", "proton_affinity_kcal_per_mol": 216.6}
{"ion_formed": "FC(F)C1CNC[SH+]C1", "atom": "S", "proton_affinity_kcal_per_mol": 200.5}

**CCOC#CC1CO1**

{"ion_formed": "CC[OH+]C#CC1CO1", "atom": "O", "proton_affinity_kcal_per_mol": 170.9}

**[N-]=[N+]=NC(=O)CC(F)F**

{"ion_formed": "[N-]=[N+]=NC(=[OH+])CC(F)F", "atom": "O", "proton_affinity_kcal_per_mol": 191.9}